## Calculated geometry (isolated molecules, Å, at the energy minimum)

### O=C1NC(=O)[C@H](CO)[C@H]1[C@@H]1CO1, C7H9NO4

Rotational constants (GHz): 1.461, 0.752, 0.624

21
O=C1NC(=O)[C@H](CO)[C@H]1[C@@H]1CO1
O -2.2225 0.4260 -1.5244
C -1.4880 0.3326 -0.5748
N -1.8964 0.4312 0.7449
C -0.8768 0.3278 1.6671
O -0.9815 0.5305 2.8519
C 0.3820 -0.0544 0.9117
C 1.5699 0.7449 1.4189
O 1.3455 2.1384 1.2965
C 0.0256 0.1597 -0.5664
C 0.5359 -0.9571 -1.4330
C -0.2144 -1.5841 -2.5177
O -0.0990 -2.2194 -1.2322
H -2.8470 0.6468 0.9999
H 0.5482 -1.1192 1.0988
H 2.4505 0.5175 0.8200
H 1.7776 0.4696 2.4533
H 0.7939 2.4101 2.0341
H 0.4417 1.1116 -0.9084
H 1.6196 -1.0169 -1.4752
H -1.2017 -1.2196 -2.7568
H 0.3367 -2.0759 -3.3084

### O=C1NC(=O)[C@H](CO)[C@@H]1[C@H]1CO1, C7H9NO4

Rotational constants (GHz): 1.527, 0.881, 0.681

21
O=C1NC(=O)[C@H](CO)[C@@H]1[C@H]1CO1
O -1.6552 -0.5059 -1.9272
C -1.0164 0.2469 -1.2349
N -0.3754 1.3816 -1.6831
C 0.3895 2.0296 -0.7278
O 1.0044 3.0478 -0.9043
C 0.3377 1.1880 0.5357
C 1.7089 0.5196 0.6919
O 2.0814 -0.2014 -0.4601
C -0.8328 0.2161 0.2809
C -0.7199 -1.1334 0.9355
C -1.1794 -2.3876 0.3384
O 0.2220 -2.0690 0.3998
H -0.3974 1.6683 -2.6483
H 0.1637 1.8361 1.3940
H 1.7120 -0.1164 1.5805
H 2.4495 1.3051 0.8295
H 1.6217 -1.0488 -0.4344
H -1.7487 0.6710 0.6725
H -0.6914 -1.0834 2.0194
H -1.4731 -3.1945 0.9960
H -1.6011 -2.3698 -0.6542

### O=C1NC(=O)[C@H](CO)[C@@H]1[C@@H]1CO1, C7H9NO4

Rotational constants (GHz): 1.147, 0.968, 0.575

21
O=C1NC(=O)[C@H](CO)[C@@H]1[C@@H]1CO1
O 1.8799 -1.3871 1.8436
C 0.8179 -0.9484 1.4841
N -0.4213 -1.4232 1.8690
C -1.4956 -0.7014 1.3625
O -2.6529 -0.9928 1.5136
C -0.9219 0.5028 0.6354
C -1.6980 0.8646 -0.6235
O -1.2640 2.0935 -1.1614
C 0.5732 0.1702 0.4760
C 0.9460 -0.3637 -0.8844
C 2.2476 -0.0685 -1.4717
O 1.0659 0.6124 -1.9237
H -0.5373 -2.2240 2.4695
H -1.0211 1.3437 1.3262
H -2.7463 0.9779 -0.3590
H -1.6300 0.0610 -1.3625
H -0.4157 1.9404 -1.5905
H 1.2184 1.0155 0.7056
H 0.4376 -1.2704 -1.1976
H 2.9429 0.5464 -0.9164
H 2.6746 -0.7488 -2.1949